**Computed deprotonation enthalpies (gas phase, 298.15 K, machine-learned potential, ±0.5 kcal/mol)**

NNc1csnn1

| ion formed | atom | deprotonation enthalpy (kcal/mol) |
| --- | --- | --- |
| N[N-]c1csnn1 | N | 355.9 |
| [NH-]Nc1csnn1 | N | 373.7 |

CC(=O)OCC=CCN(C)C

| ion formed | atom | deprotonation enthalpy (kcal/mol) |
| --- | --- | --- |
| [CH2-]C(=O)OCC=CCN(C)C | C | 368.8 |

NCC(N)C(=O)NC[N+](=O)[O-]

| ion formed | atom | deprotonation enthalpy (kcal/mol) |
| --- | --- | --- |
| NCC(N)C(=O)[N-]C[N+](=O)[O-] | N | 342.4 |
| NCC(N)C(=O)N[CH-][N+](=O)[O-] | C | 345.9 |
| NC[C-](N)C(=O)NC[N+](=O)[O-] | C | 362.9 |